## Geometry and vibrations, computed (gas phase, Å, at the energy minimum)

### CS[C@H]1C[C@H]1[S@](C)=O, C5H10OS2

18
C5H10OS2
H 1.6157 -1.6446 -1.6109
H 2.9204 0.8920 0.6333
C 0.5893 -0.5422 0.0296
H 1.2305 0.1023 -1.9861
H -2.4131 0.4265 0.5920
C -0.4215 -0.9762 -1.0026
H 2.3214 2.0428 1.8605
C 1.0117 -0.7771 -1.3955
S -1.6224 0.1459 -1.6635
C 2.1611 1.0755 1.3914
S 0.5413 1.1369 0.6130
H -3.2398 -0.9300 -0.2369
O -0.4463 1.1961 1.7186
C -2.8494 0.0800 -0.3419
H -3.6588 0.7429 -0.6391
H 2.1576 0.2904 2.1454
H 0.8597 -1.2617 0.7926
H -0.7575 -1.9996 -0.8999

Vibrational wavenumbers, cm⁻¹: 62, 114, 123, 151, 185, 217, 235, 261, 309, 361, 415, 506, 668, 693, 702, 736, 842, 924, 933, 951, 970, 986, 1003, 1049, 1077, 1104, 1117, 1135, 1190, 1309, 1326, 1333, 1365, 1455, 1475, 1476, 1480, 1498, 3042, 3042, 3138, 3140, 3148, 3150, 3151, 3158, 3160, 3238
Zero-point energy: 377.4 kJ/mol
Entropy at 298.15 K (vibrations below 60 cm^-1 counted as 60): 410.1 J/(mol K)
Rotational constants (GHz): 2.379, 1.088, 0.839

### CS[C@H]1C[C@H]1[S@@](C)=O, C5H10OS2

18
C5H10OS2
H -1.1204 0.7816 1.5347
H -1.1424 0.3212 -1.5285
H -2.6709 -1.3744 0.9399
H 3.6612 -0.2421 0.0585
H 2.2277 -0.8530 -0.8146
O 2.3159 1.9655 1.3469
H -2.8312 -1.8638 -0.7668
H 2.8502 0.8036 -1.1370
C 0.3073 1.1435 -0.1041
H -2.2863 -3.0349 0.4466
H 0.5766 1.9355 -0.7922
S -0.5246 -1.5705 -0.1255
C -2.2544 -1.9905 0.1462
C -1.0544 1.1539 0.5215
C -0.7285 0.1429 -0.5445
S 1.6869 0.6887 0.9347
C 2.7073 0.0268 -0.3880
H -1.7199 1.9661 0.2722

Vibrational wavenumbers, cm⁻¹: 56, 65, 106, 153, 173, 212, 221, 277, 290, 356, 422, 470, 665, 685, 719, 742, 851, 928, 932, 955, 967, 978, 1002, 1045, 1070, 1106, 1117, 1125, 1209, 1302, 1330, 1334, 1359, 1454, 1472, 1474, 1478, 1490, 3040, 3046, 3136, 3138, 3146, 3149, 3150, 3156, 3160, 3237
Zero-point energy: 376.5 kJ/mol
Entropy at 298.15 K (vibrations below 60 cm^-1 counted as 60): 418.1 J/(mol K)
Rotational constants (GHz): 2.947, 0.870, 0.760